# Isomers, computed (gas phase, 298.15 K, machine-learned potential, ±0.2 kcal/mol)

## C10H16O3S

isomer: enthalpy above the lowest of these (kcal/mol)
C=C(CO/C=C/S(C)(=O)=O)C1CCC1: 0.0
C=C(CO/C=C\S(C)(=O)=O)C1CCC1: 1.8

## C6H14OSSi

C[Si](C)(C)[C@@H](O)/C=C\S: 0.0
C[Si](C)(C)[C@@H](O)/C=C/S: 0.8